Conformers, computed (isolated molecules, atoms numbered as in the SMILES, hydrogens last, machine-learned potential, ±0.1 kcal/mol):

c1cc(Oc2c[nH]c(CN[C@@H]3CNC[C@@H]4CCCC[C@@H]43)n2)ccn1:

conformer: shape, relative energy (kcal/mol)
- 1: C2-C3-O4-C5 -172°; C3-O4-C5-C6 -118°; N7-C8-C9-N10 26°; C8-C9-N10-C11 -170°; C9-N10-C11-C12 -170°, 0.00
- 2: C2-C3-O4-C5 -173°; C3-O4-C5-C6 -116°; N7-C8-C9-N10 -28°; C8-C9-N10-C11 170°; C9-N10-C11-C12 -82°, 0.27
- 3: C2-C3-O4-C5 -176°; C3-O4-C5-C6 -115°; N7-C8-C9-N10 -31°; C8-C9-N10-C11 -82°; C9-N10-C11-C12 -81°, 1.51
- 4: C2-C3-O4-C5 -8°; C3-O4-C5-C6 117°; N7-C8-C9-N10 131°; C8-C9-N10-C11 -58°; C9-N10-C11-C12 -76°, 1.53
- 5: C2-C3-O4-C5 170°; C3-O4-C5-C6 123°; N7-C8-C9-N10 140°; C8-C9-N10-C11 -61°; C9-N10-C11-C12 -78°, 1.55

c1cc(Oc2c[nH]c(CN[C@@H]3CNC[C@H]4CCCC[C@H]43)n2)ccn1:

- 1: C2-C3-O4-C5 -3°; C3-O4-C5-C6 109°; N7-C8-C9-N10 -19°; C8-C9-N10-C11 109°; C9-N10-C11-C12 -67°; N10 on C11 axial; C16 on C15 equatorial; C19 on C20 axial; C14 on C15 axial; C11 on C20 equatorial; hydrogen bond N7-H···N13 1.98 Å, 0.00
- 2: C2-C3-O4-C5 6°; C3-O4-C5-C6 -117°; N7-C8-C9-N10 -19°; C8-C9-N10-C11 110°; C9-N10-C11-C12 -66°; N10 on C11 axial; C16 on C15 equatorial; C19 on C20 axial; C14 on C15 axial; C11 on C20 equatorial; hydrogen bond N7-H···N13 1.99 Å, 0.05
- 3: C2-C3-O4-C5 -174°; C3-O4-C5-C6 -115°; N7-C8-C9-N10 28°; C8-C9-N10-C11 94°; C9-N10-C11-C12 -68°; N10 on C11 equatorial; C16 on C15 axial; C19 on C20 equatorial; C14 on C15 equatorial; C11 on C20 axial, 2.08
- 4: C2-C3-O4-C5 7°; C3-O4-C5-C6 -120°; N7-C8-C9-N10 -64°; C8-C9-N10-C11 -47°; C9-N10-C11-C12 -67°; N10 on C11 equatorial; C16 on C15 axial; C19 on C20 equatorial; C14 on C15 equatorial; C11 on C20 axial, 4.80
- 5: C2-C3-O4-C5 175°; C3-O4-C5-C6 115°; N7-C8-C9-N10 -117°; C8-C9-N10-C11 -173°; C9-N10-C11-C12 62°; N10 on C11 equatorial; C16 on C15 axial; C19 on C20 equatorial; C14 on C15 equatorial; C11 on C20 axial, 5.86

c1cc(Oc2ccnc3nc[nH]c23)[nH]n1:

- 1: C2-C3-O4-C5 100°; C3-O4-C5-C6 172°, 0.00
- 2: C2-C3-O4-C5 -35°; C3-O4-C5-C6 146°, 0.07
- 3: C2-C3-O4-C5 -86°; C3-O4-C5-C6 -3°, 0.36